## Reaction energies, computed (isolated molecules, 298.15 K, machine-learned potential, ±0.03 eV)

reaction: type; reaction enthalpy (eV)
CCCNS(=O)(=O)c1cccc(SC)c1 + chlorine, ClCl → CCCNS(=O)(=O)c1cc(SC)ccc1Cl + hydrogen chloride, Cl: chlorination of the aromatic ring; -1.166
COC(=O)CCCCCC(C)(C)C + water, O → CC(C)(C)CCCCCC(=O)O + methanol, CO: hydrolysis of the C(=O)-O bond; 0.209
O=[N+]([O-])c1csc(F)n1 + chlorine, ClCl → O=[N+]([O-])c1nc(F)sc1Cl + hydrogen chloride, Cl: chlorination of the aromatic ring; -0.866
CC(=O)CC(O)Oc1ccccc1 + methane, C → acetaldehyde, CC=O + CCC(O)Oc1ccccc1: exchange of groups with methane; 0.464